Vibrations, calculated (isolated molecules, harmonic)

**C[Si](C)(C)O/N=C(/c1nnn[nH]1)[N+](=O)[O-], C5H10N6O3Si**

Harmonic vibrations (cm^-1): 21, 35, 48, 54, 64, 116, 122, 130, 139, 147, 152, 186, 194, 219, 267, 294, 296, 327, 363, 401, 551, 596, 631, 680, 686, 703, 707, 722, 729, 753, 759, 771, 786, 865, 876, 878, 899, 993, 1015, 1066, 1074, 1079, 1169, 1258, 1295, 1297, 1303, 1376, 1407, 1452, 1458, 1459, 1462, 1466, 1466, 1477, 1582, 1626, 1683, 3034, 3034, 3037, 3116, 3118, 3121, 3124, 3125, 3128, 3661
Zero-point energy: 461 kJ/mol
Entropy at 298.15 K (vibrations below 60 cm^-1 counted as 60): 561.6 J/(mol K)
Rotational constants (GHz): 0.931, 0.310, 0.261

**C[Si](C)(C)O/N=C/[C@@H]1c2n[nH]nc2C[C@@H](C=O)[C@H]1CO, C12H20N4O3Si**

Harmonic vibrations (cm^-1): 14, 32, 41, 61, 64, 85, 95, 115, 128, 140, 148, 156, 165, 178, 195, 204, 214, 239, 247, 254, 278, 284, 314, 340, 358, 387, 442, 478, 489, 512, 558, 601, 626, 650, 667, 678, 698, 705, 709, 720, 770, 772, 777, 797, 809, 869, 872, 874, 893, 912, 931, 956, 972, 992, 1003, 1014, 1056, 1085, 1111, 1126, 1138, 1182, 1197, 1212, 1222, 1239, 1262, 1285, 1293, 1294, 1295, 1299, 1312, 1336, 1367, 1372, 1390, 1397, 1412, 1431, 1440, 1454, 1460, 1460, 1466, 1466, 1468, 1478, 1478, 1510, 1563, 1570, 1672, 1768, 2986, 3007, 3025, 3028, 3032, 3034, 3036, 3047, 3052, 3088, 3110, 3114, 3114, 3116, 3117, 3123, 3124, 3136, 3685, 3716
Zero-point energy: 848 kJ/mol
Entropy at 298.15 K (vibrations below 60 cm^-1 counted as 60): 649.2 J/(mol K)
Rotational constants (GHz): 0.572, 0.169, 0.145

**C[Si](C)(C)O/N=C/[C@@H]1c2n[nH]nc2C[C@H](C=O)[C@H]1CO, C12H20N4O3Si**

Harmonic vibrations (cm^-1): 8, 29, 37, 50, 65, 77, 86, 105, 114, 128, 149, 151, 160, 178, 193, 201, 211, 240, 244, 272, 286, 292, 334, 341, 362, 363, 403, 464, 497, 508, 518, 547, 617, 638, 666, 676, 698, 704, 710, 724, 768, 769, 782, 808, 811, 868, 871, 873, 906, 918, 940, 956, 980, 998, 1002, 1008, 1078, 1093, 1100, 1130, 1157, 1178, 1184, 1196, 1234, 1241, 1259, 1289, 1292, 1293, 1298, 1299, 1307, 1352, 1356, 1370, 1383, 1404, 1414, 1419, 1422, 1454, 1459, 1460, 1466, 1466, 1467, 1478, 1492, 1523, 1560, 1570, 1671, 1772, 2950, 3006, 3030, 3031, 3032, 3034, 3047, 3050, 3062, 3102, 3106, 3111, 3114, 3117, 3119, 3122, 3124, 3135, 3684, 3768
Zero-point energy: 847 kJ/mol
Entropy at 298.15 K (vibrations below 60 cm^-1 counted as 60): 655.5 J/(mol K)
Rotational constants (GHz): 0.499, 0.167, 0.134

**C[Si](C)(C)O/N=C\[C@@H]1c2n[nH]nc2C[C@@H](C=O)[C@@H]1CO, C12H20N4O3Si**

Harmonic vibrations (cm^-1): 16, 26, 40, 57, 66, 81, 115, 118, 134, 140, 152, 155, 158, 185, 196, 206, 213, 233, 247, 265, 285, 308, 314, 333, 381, 398, 466, 496, 499, 529, 566, 608, 636, 642, 663, 681, 703, 704, 712, 729, 762, 773, 782, 800, 830, 861, 874, 876, 892, 909, 931, 939, 956, 998, 1004, 1023, 1048, 1105, 1113, 1119, 1141, 1183, 1188, 1200, 1238, 1253, 1266, 1277, 1291, 1294, 1299, 1300, 1305, 1339, 1351, 1373, 1385, 1404, 1413, 1424, 1453, 1460, 1461, 1466, 1466, 1466, 1477, 1481, 1490, 1510, 1556, 1569, 1678, 1775, 2938, 2993, 3010, 3032, 3032, 3033, 3035, 3062, 3090, 3106, 3107, 3113, 3114, 3116, 3122, 3125, 3126, 3161, 3680, 3703
Zero-point energy: 849 kJ/mol
Entropy at 298.15 K (vibrations below 60 cm^-1 counted as 60): 644.9 J/(mol K)
Rotational constants (GHz): 0.487, 0.187, 0.149

**C[Si](C)(C)O/N=C/c1ncc(SCC(=O)O)cc1CCO, C13H20N2O4SSi**

Harmonic vibrations (cm^-1): 5, 20, 28, 36, 40, 62, 72, 87, 115, 127, 130, 144, 151, 157, 160, 170, 184, 191, 207, 212, 226, 242, 272, 295, 316, 338, 364, 406, 423, 445, 448, 493, 535, 537, 566, 605, 607, 624, 631, 676, 682, 690, 698, 707, 751, 771, 777, 783, 807, 846, 872, 878, 879, 882, 899, 915, 926, 940, 944, 969, 988, 1013, 1063, 1117, 1127, 1149, 1179, 1196, 1234, 1244, 1270, 1277, 1291, 1291, 1296, 1302, 1321, 1358, 1372, 1388, 1395, 1431, 1453, 1458, 1460, 1460, 1464, 1467, 1478, 1479, 1480, 1495, 1530, 1592, 1622, 1660, 1805, 2999, 3028, 3029, 3035, 3045, 3066, 3078, 3110, 3112, 3113, 3117, 3118, 3121, 3125, 3144, 3152, 3163, 3194, 3658, 3767
Zero-point energy: 845 kJ/mol
Entropy at 298.15 K (vibrations below 60 cm^-1 counted as 60): 697.5 J/(mol K)
Rotational constants (GHz): 0.577, 0.116, 0.105

**C[Si](C)(C)O/N=C\c1ncc(SCC(=O)O)cc1CCO, C13H20N2O4SSi**

Harmonic vibrations (cm^-1): 16, 26, 31, 52, 67, 83, 98, 106, 111, 118, 131, 143, 150, 156, 166, 176, 189, 196, 205, 231, 238, 249, 281, 288, 295, 312, 344, 392, 395, 427, 452, 473, 524, 581, 590, 606, 613, 642, 667, 678, 684, 701, 704, 738, 765, 770, 776, 787, 822, 861, 866, 871, 874, 894, 901, 908, 923, 943, 953, 965, 976, 993, 1030, 1087, 1127, 1142, 1163, 1182, 1230, 1232, 1263, 1279, 1289, 1292, 1296, 1297, 1299, 1332, 1371, 1380, 1423, 1425, 1438, 1453, 1460, 1461, 1465, 1466, 1468, 1474, 1476, 1479, 1525, 1594, 1623, 1668, 1795, 3030, 3032, 3033, 3042, 3052, 3089, 3097, 3111, 3114, 3115, 3121, 3122, 3126, 3128, 3160, 3180, 3182, 3191, 3508, 3836
Zero-point energy: 846 kJ/mol
Entropy at 298.15 K (vibrations below 60 cm^-1 counted as 60): 689.2 J/(mol K)
Rotational constants (GHz): 0.524, 0.137, 0.126